# Enthalpies of isomers of C11H15F3N4O5, calculated (gas phase, 298.15 K, machine-learned potential, ±0.3 kcal/mol)

isomer: enthalpy above the lowest of these (kcal/mol)
CC[C@](CO[C@@H](C)C(F)(F)F)(CC(N)=O)c1nc([N+](=O)[O-])no1: 1.3
CC[C@](CO[C@H](C)C(F)(F)F)(CC(N)=O)c1nc([N+](=O)[O-])no1: 0.0